Conformers, calculated (gas phase, atoms numbered as in the SMILES, hydrogens last, ±0.4 kJ/mol):

C[Si](C)(C)/C=C/[C@H]1C[C@@H]1C(N)=O

| conformer | shape | energy above the lowest (kJ/mol) |
| --- | --- | --- |
| 1 | C1-Si2-C5-C6 -122°; C5-C6-C7-C8 14°; C8-C9-C10-N11 149°; C9-C10-N11-H28 -3° | 0.00 |
| 2 | C1-Si2-C5-C6 -125°; C5-C6-C7-C8 4°; C8-C9-C10-N11 149°; C9-C10-N11-H28 -180° | 0.23 |
| 3 | C1-Si2-C5-C6 -119°; C5-C6-C7-C8 -66°; C8-C9-C10-N11 150°; C9-C10-N11-H28 11° | 1.61 |
| 4 | C1-Si2-C5-C6 -117°; C5-C6-C7-C8 -77°; C8-C9-C10-N11 149°; C9-C10-N11-H28 -2° | 1.70 |

C[Si](C)(C)/C=C\[C@H]1C[C@@H]1C(N)=O

| conformer | shape | energy above the lowest (kJ/mol) |
| --- | --- | --- |
| 1 | C1-Si2-C5-C6 176°; C5-C6-C7-C8 156°; C8-C9-C10-N11 149°; C9-C10-N11-H28 3° | 0.00 |
| 2 | C1-Si2-C5-C6 -65°; C5-C6-C7-C8 155°; C8-C9-C10-N11 147°; C9-C10-N11-H28 4° | 0.02 |
| 3 | C1-Si2-C5-C6 -68°; C5-C6-C7-C8 159°; C8-C9-C10-N11 149°; C9-C10-N11-H28 173° | 0.03 |
| 4 | C1-Si2-C5-C6 -85°; C5-C6-C7-C8 69°; C8-C9-C10-N11 148°; C9-C10-N11-H28 -9° | 12.13 |
| 5 | C1-Si2-C5-C6 -160°; C5-C6-C7-C8 -146°; C8-C9-C10-N11 -27°; C9-C10-N11-H28 -176° | 19.25 |